Computed acidities (isolated molecules, 298.15 K, machine-learned potential, ±2 kJ/mol)

**CC(=O)c1ccc(C(F)(F)F)[nH]1**

{"ion_formed": "CC(=O)c1ccc(C(F)(F)F)[n-]1", "atom": "N", "deprotonation_enthalpy_kj_per_mol": 1392.7}
{"ion_formed": "[CH2-]C(=O)c1ccc(C(F)(F)F)[nH]1", "atom": "C", "deprotonation_enthalpy_kj_per_mol": 1477.8}

**CC(=O)c1ccc(C(N)=O)[nH]1**

{"ion_formed": "CC(=O)c1ccc(C(N)=O)[n-]1", "atom": "N", "deprotonation_enthalpy_kj_per_mol": 1397.8}
{"ion_formed": "CC(=O)c1ccc(C([NH-])=O)[nH]1", "atom": "N", "deprotonation_enthalpy_kj_per_mol": 1454.6}
{"ion_formed": "[CH2-]C(=O)c1ccc(C(N)=O)[nH]1", "atom": "C", "deprotonation_enthalpy_kj_per_mol": 1491.7}

**CC(=O)c1ccc(CN)[nH]1**

{"ion_formed": "CC(=O)c1ccc(CN)[n-]1", "atom": "N", "deprotonation_enthalpy_kj_per_mol": 1441.5}
{"ion_formed": "[CH2-]C(=O)c1ccc(CN)[nH]1", "atom": "C", "deprotonation_enthalpy_kj_per_mol": 1518.2}
{"ion_formed": "CC(=O)c1ccc(C[NH-])[nH]1", "atom": "N", "deprotonation_enthalpy_kj_per_mol": 1588.9}

**CC(=O)c1ccc(CO)[nH]1**

{"ion_formed": "CC(=O)c1ccc(CO)[n-]1", "atom": "N", "deprotonation_enthalpy_kj_per_mol": 1419.8}
{"ion_formed": "CC(=O)c1ccc(C[O-])[nH]1", "atom": "O", "deprotonation_enthalpy_kj_per_mol": 1496.4}
{"ion_formed": "[CH2-]C(=O)c1ccc(CO)[nH]1", "atom": "C", "deprotonation_enthalpy_kj_per_mol": 1506.5}

**CC(=O)c1ccc(F)[nH]1**

{"ion_formed": "CC(=O)c1ccc(F)[n-]1", "atom": "N", "deprotonation_enthalpy_kj_per_mol": 1407.1}
{"ion_formed": "[CH2-]C(=O)c1ccc(F)[nH]1", "atom": "C", "deprotonation_enthalpy_kj_per_mol": 1509.1}

**CC(=O)c1ccc(N(C)C)[nH]1**

{"ion_formed": "CC(=O)c1ccc(N(C)C)[n-]1", "atom": "N", "deprotonation_enthalpy_kj_per_mol": 1443.4}
{"ion_formed": "[CH2-]C(=O)c1ccc(N(C)C)[nH]1", "atom": "C", "deprotonation_enthalpy_kj_per_mol": 1529.2}

**CC(=O)c1ccc(S)[nH]1**

{"ion_formed": "CC(=O)c1ccc([S-])[nH]1", "atom": "S", "deprotonation_enthalpy_kj_per_mol": 1371.6}
{"ion_formed": "CC(=O)c1ccc(S)[n-]1", "atom": "N", "deprotonation_enthalpy_kj_per_mol": 1424.8}
{"ion_formed": "[CH2-]C(=O)c1ccc(S)[nH]1", "atom": "C", "deprotonation_enthalpy_kj_per_mol": 1499.8}

**CC(=O)c1ccc([N+](=O)[O-])[nH]1**

{"ion_formed": "CC(=O)c1ccc([N+](=O)[O-])[n-]1", "atom": "N", "deprotonation_enthalpy_kj_per_mol": 1364.5}
{"ion_formed": "[CH2-]C(=O)c1ccc([N+](=O)[O-])[nH]1", "atom": "C", "deprotonation_enthalpy_kj_per_mol": 1451.2}